Computed reaction thermochemistry (gas phase, 298.15 K, machine-learned potential, ±0.7 kcal/mol):

reaction: type; ΔH (kcal/mol); ΔG (kcal/mol); log10 K
CCCC(C)NC(C)=O + methane, C ⇌ ethane, CC + CCCCNC(C)=O: exchange of groups with methane; 5.3; 4.8; -3.5
C#Cc1ncccc1Br + nitric acid, O[N+](=O)[O-] ⇌ C#Cc1nccc([N+](=O)[O-])c1Br + water, O: nitration of the aromatic ring with nitric acid; -21.0; -19.8; 14.5
NCCC#CCc1ccccc1 + hydrogen, [H][H] ⇌ NCCC=CCc1ccccc1: hydrogenation of the C#C bond to C=C; -39.5; -30.3; 22.2
C#Cc1c[nH]c2cc(O)ccc12 + hydrogen, [H][H] ⇌ C=Cc1c[nH]c2cc(O)ccc12: hydrogenation of the C#C bond to C=C; -39.9; -31.2; 22.8